Computed positions (bohr) and forces (hartree/bohr, ±0.00018), distorted molecules. Atoms in the order of the SMILES, hydrogens last

# FC(F)(F)O/N=C\C=C/c1cccs1

Energy above the relaxed shape: 0.4075 hartree

20
positions, forces
F -3.903 2.237 8.617 0.2347 -0.1003 0.6821
C -4.708 2.544 6.928 -0.2150 0.1518 -0.7114
F -4.893 5.481 6.242 -0.0132 -0.0660 0.0293
F -6.942 1.471 6.238 0.0191 0.0186 0.0223
O -2.667 1.792 5.282 -0.0292 0.0054 -0.0716
N -3.277 2.436 2.301 -0.3117 0.1550 0.3252
C -1.883 1.661 1.031 0.3861 -0.2487 0.0490
C 0.719 0.429 1.812 -0.0239 0.0040 0.0213
C 2.302 -0.981 0.411 -0.0094 0.0070 -0.0296
C 2.102 -1.780 -2.343 0.0889 0.0133 0.0308
C 4.352 -2.433 -3.764 -0.1551 0.0104 -0.0180
C 3.441 -2.840 -6.334 0.2595 -0.0508 0.0265
C 1.282 -2.430 -6.995 -0.2020 0.0524 -0.0068
S -0.301 -1.224 -4.230 -0.0450 -0.0095 -0.0295
H -2.090 2.076 -0.510 -0.0376 0.0711 -0.3127
H 1.183 0.705 3.890 -0.0064 0.0002 -0.0344
H 4.099 -1.355 1.315 -0.0002 -0.0090 -0.0032
H 6.072 -2.464 -3.025 0.0724 -0.0083 0.0251
H 4.998 -3.447 -7.658 -0.0225 0.0023 0.0085
H 0.068 -2.681 -8.613 0.0105 0.0011 -0.0027

# CC#CN1C[C@@H]1C1CCC1

Energy above the relaxed shape: 0.0524 hartree

23
positions, forces
C -4.046 7.399 1.347 -0.0310 -0.0182 0.0257
C -3.159 4.814 1.146 0.0028 -0.0105 0.0071
C -2.412 2.661 1.183 0.0121 -0.0375 0.0019
N -1.467 0.149 1.257 0.0454 0.0994 0.0147
C -2.980 -1.745 0.456 -0.1231 -0.0259 -0.0165
C -1.051 -0.974 -1.279 -0.0002 -0.0119 -0.0033
C 1.111 -2.631 -1.538 0.0794 0.0105 -0.0473
C 2.376 -4.131 0.601 -0.0526 -0.0052 0.0345
C 4.977 -3.352 -0.279 -0.0079 -0.0079 0.0123
C 3.873 -1.067 -1.696 -0.0400 -0.0835 0.0227
H -5.162 7.824 -0.286 -0.0132 0.0064 -0.0040
H -5.098 7.722 3.196 0.0089 -0.0052 -0.0276
H -2.524 8.624 1.343 0.0327 0.0267 0.0006
H -5.003 -1.175 0.006 0.0251 -0.0090 0.0024
H -3.000 -3.419 1.544 0.0095 -0.0200 0.0058
H -1.570 0.100 -2.926 -0.0032 0.0055 0.0014
H 1.112 -3.767 -3.385 -0.0095 0.0124 0.0277
H 1.863 -3.236 2.510 0.0085 -0.0098 -0.0272
H 1.626 -6.113 0.693 0.0194 0.0121 0.0005
H 6.302 -3.109 1.217 0.0119 0.0091 0.0106
H 5.736 -4.810 -1.447 0.0061 -0.0047 -0.0178
H 4.727 -0.828 -3.392 0.0180 0.0186 -0.0541
H 3.636 0.474 -0.577 0.0008 0.0483 0.0299

# C#CCC(=C=O)Cc1ccncc1

Energy above the relaxed shape: 0.0472 hartree

22
positions, forces
C -3.830 -4.405 3.566 0.0031 -0.0009 -0.0033
C -3.726 -3.063 1.745 -0.0163 0.0207 -0.0199
C -3.813 -1.316 -0.469 0.0395 0.0313 0.0588
C -1.577 -1.815 -2.014 0.0240 -0.0333 -0.0981
C -1.893 -2.353 -4.530 -0.0295 -0.0144 -0.0252
O -2.443 -2.921 -6.699 0.0269 0.0239 0.0784
C 1.184 -1.903 -1.123 -0.0114 -0.0249 -0.0437
C 1.893 0.561 -0.252 0.0297 0.0747 0.0406
C 2.510 2.649 -1.845 -0.0143 -0.0602 0.0249
C 3.119 4.906 -0.862 0.0106 0.0456 0.0334
N 3.083 5.329 1.661 -0.0028 -0.0008 0.0130
C 2.452 3.411 3.334 0.0382 0.0727 -0.0192
C 2.031 1.096 2.388 -0.0357 -0.0609 -0.0106
H -3.851 -5.701 5.049 -0.0001 -0.0092 0.0133
H -3.352 0.689 0.256 -0.0204 -0.0249 -0.0026
H -5.559 -1.310 -1.431 -0.0172 -0.0024 -0.0107
H 1.374 -3.382 0.272 0.0035 -0.0016 0.0064
H 2.417 -2.390 -2.814 -0.0165 0.0005 0.0197
H 2.589 2.329 -3.760 -0.0003 -0.0045 -0.0440
H 3.714 6.550 -2.089 -0.0089 -0.0216 0.0174
H 2.711 4.009 5.361 -0.0112 -0.0151 -0.0246
H 1.396 -0.431 3.652 0.0091 0.0054 -0.0039

# C[C@@H](CC#N)CC=O

Energy above the relaxed shape: 0.0433 hartree

17
positions, forces
C -0.763 3.350 0.360 -0.0006 -0.0001 0.0005
C -0.995 0.482 0.384 0.0011 -0.0005 0.0007
C -1.259 -0.563 -2.313 -0.0004 0.0004 0.0001
C 1.003 -0.066 -3.823 0.0018 0.0003 -0.0010
N 2.843 0.351 -4.929 -0.0017 -0.0004 0.0008
C 1.233 -0.702 1.762 0.0087 0.0129 0.0009
C 0.968 -3.478 2.299 0.2781 0.1860 0.0771
O -0.655 -4.574 1.851 -0.3015 -0.2030 -0.0833
H -0.696 4.093 2.279 0.0001 -0.0002 -0.0004
H -2.366 4.212 -0.603 -0.0002 0.0003 -0.0002
H 0.957 3.936 -0.612 0.0000 0.0000 -0.0001
H -2.723 -0.060 1.371 -0.0005 0.0002 0.0000
H -1.588 -2.592 -2.266 0.0000 -0.0001 -0.0004
H -2.869 0.317 -3.251 0.0001 -0.0003 -0.0001
H 1.526 0.226 3.587 0.0001 0.0007 -0.0002
H 2.996 -0.417 0.717 0.0000 0.0009 -0.0001
H 2.605 -4.364 3.243 0.0147 0.0029 0.0058